**Bond lengths and angles of O=C(O)C=C=CCBr, calculated (gas phase, atoms numbered as in the SMILES, hydrogens last)**

bond: length (Å)
O1=C2: 1.204
C2-O3: 1.347
C2-C4: 1.477
C4=C5: 1.311
C5=C6: 1.305
C6-C7: 1.489
C7-Br8: 1.954

angle: value (degrees)
O1-C2-O3: 123.1
O1-C2-C4: 123.6
O3-C2-C4: 113.3
C2-C4-C5: 123.0
C4-C5-C6: 179.2
C5-C6-C7: 122.3
C6-C7-Br8: 110.5